# Bond dissociation enthalpies of CS(=O)(=O)CC(F)(F)F, computed (isolated molecules, 298.15 K, from a machine-learned potential, ±2 kJ/mol)

bond	radicals formed	bond dissociation enthalpy (kJ/mol)
C-F	CS(=O)(=O)C[C](F)F + fluorine atom ([F])	520.8
C-H	[CH2]S(=O)(=O)CC(F)(F)F + hydrogen atom ([H])	439.6
C-H	CS(=O)(=O)[CH]C(F)(F)F + hydrogen atom ([H])	437.9
C-C	[CH2]S(C)(=O)=O + F[C](F)F	404.8
C-S	methyl radical ([CH3]) + O=[S](=O)CC(F)(F)F	306.8
C-S	C[S](=O)=O + [CH2]C(F)(F)F	283.0